# Enthalpies of isomers (computed, gas phase, 298.15 K, ±0.014 eV)

## C12H14O3

| isomer | ΔH relative to the lowest isomer listed (eV) |
| --- | --- |
| COC(=O)C/C=C\c1cccc(CO)c1 | 0.000 |
| COC(=O)C/C=C/c1cccc(CO)c1 | 0.035 |

## C18H24NO3P

| isomer | ΔH relative to the lowest isomer listed (eV) |
| --- | --- |
| CP(C)c1ccc(OC(=O)[C@H]2O[C@H]3CC[C@H]3[C@H]3CCC[C@H]32)cn1 | 0.000 |
| CP(C)c1ccc(OC(=O)[C@H]2O[C@H]3CC[C@H]3[C@H]3CCC[C@@H]32)cn1 | 0.045 |
| CP(C)c1ccc(OC(=O)[C@H]2O[C@H]3CC[C@H]3[C@@H]3CCC[C@H]32)cn1 | 0.117 |
| CP(C)c1ccc(OC(=O)[C@H]2O[C@@H]3CC[C@H]3[C@H]3CCC[C@H]32)cn1 | 0.362 |

## C14H14FN7

| isomer | ΔH relative to the lowest isomer listed (eV) |
| --- | --- |
| NCN[C@H](/C=C/c1ccc2cnnnc2c1)c1cn[nH]c1F | 0.000 |
| NCN[C@H](/C=C\c1ccc2cnnnc2c1)c1cn[nH]c1F | 0.121 |